# Castle cut from copper chloride, Cu29Cl29, calculated

Root-mean-square spreads of the atoms along three axes (Å): as cut 4.8 × 4.7 × 2.8, relaxed 3.9 × 3.2 × 2.2

Energy released: 39.6 eV, ±2%

As cut (Å):
Cl -6.65 -3.98 4.01
Cl -6.65 -3.99 9.32
Cl -6.63 6.61 3.97
Cu -5.32 -5.30 0.03
Cu -5.32 -5.28 5.31
Cu -5.32 -5.33 10.63
Cu -5.30 -2.66 2.71
Cu -5.33 -2.67 8.00
Cu -5.32 5.32 -0.06
Cu -5.29 5.35 5.35
Cu -5.30 7.98 2.65
Cu -5.31 7.96 7.98
Cl -3.99 -4.00 1.31
Cl -3.98 -3.99 6.61
Cl -3.95 -1.34 3.97
Cl -4.01 1.30 1.30
Cl -3.99 3.97 3.95
Cl -4.01 6.63 1.32
Cl -3.96 6.61 6.65
Cu -2.64 -0.01 2.66
Cu -2.65 5.34 2.68
Cl -1.35 -3.96 4.00
Cl -1.33 -1.34 1.32
Cl -1.32 1.33 3.98
Cl -1.35 4.00 1.31
Cu -0.03 -2.66 2.65
Cu -0.01 2.66 2.62
Cl 1.32 -3.96 1.32
Cl 1.34 -1.32 3.98
Cl 1.32 1.33 1.35
Cl 1.30 4.02 4.01
Cu 2.69 -0.00 2.64
Cu 2.64 5.29 2.63
Cl 3.97 -3.96 4.00
Cl 3.99 -4.00 9.27
Cl 4.00 -1.27 1.31
Cl 3.95 1.33 4.01
Cl 3.97 4.02 1.31
Cl 3.98 6.67 4.02
Cl 3.98 6.63 9.30
Cu 5.32 -5.28 0.00
Cu 5.31 -5.30 5.28
Cu 5.30 -5.29 10.63
Cu 5.32 -2.68 2.65
Cu 5.31 -2.65 7.97
Cu 5.29 2.67 2.64
Cu 5.32 5.30 -0.03
Cu 5.32 5.32 5.37
Cu 5.28 7.97 2.62
Cu 5.32 7.97 7.95
Cl 6.65 -4.02 1.32
Cl 6.68 -4.01 6.62
Cl 6.64 6.63 1.35
Cl 6.63 6.63 6.66
Cu 7.93 -5.31 2.63
Cu 7.98 -5.32 7.98
Cu 7.94 5.36 2.68
Cu 7.95 5.33 7.99

Relaxed (Å):
Cl -4.40 -3.57 7.37
Cl -2.18 1.37 8.12
Cl -6.41 6.70 4.83
Cu -3.58 -4.51 5.65
Cu -2.37 -2.94 7.43
Cu -1.85 1.27 5.96
Cu -2.33 -3.27 3.24
Cu -1.25 -0.50 7.81
Cu -4.09 2.54 1.55
Cu -2.64 5.27 5.67
Cu -5.33 5.54 3.41
Cu -4.43 7.13 5.48
Cl -2.67 -5.39 3.95
Cl -0.31 -2.38 7.47
Cl -4.26 -2.35 3.04
Cl -4.03 0.52 0.92
Cl -3.37 3.33 5.15
Cl -4.28 4.68 1.74
Cl -2.40 7.35 6.10
Cu -2.81 -1.07 2.03
Cu -2.41 3.93 3.26
Cl -0.14 -3.19 3.35
Cl -0.89 -1.10 0.92
Cl -1.69 0.26 3.97
Cl -0.70 3.94 1.85
Cu 0.64 -1.24 2.58
Cu -0.85 1.96 2.83
Cl 2.38 -2.50 0.25
Cl 2.52 -1.44 3.88
Cl 1.34 0.93 2.06
Cl 0.25 2.70 5.45
Cu 3.68 1.71 2.50
Cu 1.36 4.69 2.85
Cl 3.25 -5.08 3.17
Cl 3.08 -3.53 7.14
Cl 5.13 0.30 1.53
Cl 5.25 -0.06 5.88
Cl 3.08 3.97 1.58
Cl 0.77 6.17 4.43
Cl 2.25 4.09 8.12
Cu 4.39 -2.98 -0.22
Cu 4.85 -3.68 3.26
Cu 4.01 -1.79 6.33
Cu 3.55 -1.37 1.78
Cu 3.05 -4.27 5.15
Cu 1.86 2.05 4.06
Cu 3.65 3.78 3.77
Cu 2.50 3.39 5.99
Cu 2.87 6.05 4.61
Cu 4.27 3.51 8.03
Cl 6.43 -3.37 -0.70
Cl 6.61 -2.44 3.46
Cl 4.99 5.78 4.39
Cl 6.28 3.15 7.42
Cu 6.52 -2.84 1.35
Cu 5.23 -0.25 3.67
Cu 4.12 1.74 5.06
Cu 5.09 3.99 5.75


# Chain link cut from germanium, Ge49H84, heated, 1.5 ps at each temperature

{"temperature (K)": "300", "bonds left from before heating": "100%", "pieces": "1", "outcome": "holds its shape"}
{"temperature (K)": "700", "bonds left from before heating": "100%", "pieces": "1", "outcome": "holds its shape"}
{"temperature (K)": "1100", "bonds left from before heating": "100%", "pieces": "1", "outcome": "holds its shape"}
{"temperature (K)": "1600", "bonds left from before heating": "100%", "pieces": "1", "outcome": "holds its shape"}
{"temperature (K)": "2200", "bonds left from before heating": "99%", "pieces": "1", "outcome": "bends but holds"}


# Dog cut from copper, Cu40

Root-mean-square spreads of the atoms along three axes (Å): as cut 4.6 × 2.7 × 1.4, relaxed 2.8 × 2.3 × 1.4

Energy released: 20.4 eV, error not measured

As cut (Å):
Cu -7.22 -0.03 0.00
Cu -7.21 -0.01 3.63
Cu -5.39 -1.79 -3.59
Cu -5.42 -1.81 0.01
Cu -5.37 0.00 -1.77
Cu -5.39 0.02 1.77
Cu -5.38 1.81 -3.60
Cu -5.35 1.80 -0.02
Cu -3.63 -1.76 1.78
Cu -3.60 -0.01 0.01
Cu -3.58 1.79 1.80
Cu -1.78 -1.78 -0.00
Cu -1.81 0.01 -1.81
Cu -1.79 -0.01 1.81
Cu -1.80 1.82 0.02
Cu 0.01 -1.81 1.81
Cu 0.04 0.01 0.01
Cu -0.01 1.78 1.80
Cu 1.83 -1.80 0.06
Cu 1.80 0.02 -1.78
Cu 1.81 0.03 1.75
Cu 1.80 1.80 0.02
Cu 3.61 -1.78 -5.37
Cu 3.60 -1.80 -1.78
Cu 3.59 -1.78 1.81
Cu 3.61 -0.01 0.01
Cu 3.61 1.78 -5.42
Cu 3.55 1.79 -1.79
Cu 3.60 1.84 1.80
Cu 5.33 -1.81 -3.57
Cu 5.40 -1.78 -0.00
Cu 5.34 -0.01 -1.76
Cu 5.38 0.00 1.80
Cu 5.33 0.04 5.37
Cu 5.39 1.81 -3.57
Cu 5.39 1.79 -0.02
Cu 7.23 -1.79 5.37
Cu 7.17 -0.01 3.61
Cu 7.18 1.80 5.35
Cu 9.00 0.01 5.37

Relaxed (Å):
Cu (-3.73, -0.17, 0.81); Cu (-3.99, -2.10, 2.25); Cu (-2.08, -1.05, -3.81); Cu (-2.69, -2.27, 0.15); Cu (-3.25, -0.62, -1.69); Cu (-3.47, 0.13, 3.26); Cu (-1.34, 0.83, -2.46); Cu (-3.00, 1.64, -0.70); Cu (-1.79, -1.16, 2.17); Cu (-1.43, -0.11, -0.14); Cu (-2.12, 1.50, 1.68); Cu (-0.25, -2.11, 0.58); Cu (-1.12, -1.90, -1.76); Cu (-1.05, 0.57, 3.61); Cu (-0.70, 2.20, -0.18); Cu (0.57, -1.45, 2.94); Cu (0.56, 0.27, 1.32); Cu (0.11, 2.42, 2.30); Cu (1.30, -1.89, -1.27); Cu (0.73, 0.58, -1.29); Cu (1.28, 0.75, 3.86); Cu (1.63, 2.40, 0.33); Cu (0.33, -0.85, -3.35); Cu (2.63, -0.41, -2.58); Cu (2.06, -2.01, 1.01); Cu (2.68, 0.15, 0.03); Cu (1.30, 1.36, -3.57); Cu (2.78, 2.03, -1.76); Cu (2.64, 2.15, 2.48); Cu (4.80, -1.17, -3.12); Cu (3.83, -1.81, -0.82); Cu (4.68, 0.53, -1.46); Cu (2.98, -0.38, 2.53); Cu (3.63, 0.84, 4.48); Cu (3.92, 1.15, -3.76); Cu (4.05, 2.10, 0.40); Cu (4.32, -2.36, 1.65); Cu (4.97, -0.22, 0.87); Cu (4.93, 1.47, 2.58); Cu (5.18, -0.81, 3.35)


# Dumbbell cut from silicon, H26Si24, heated, 1.5 ps at each temperature

| temperature (K) | bonds left from before heating | pieces | outcome |
| --- | --- | --- | --- |
| 300 | 100% | 1 | holds its shape |
| 700 | 100% | 1 | holds its shape |
| 1100 | 100% | 1 | holds its shape |
| 1600 | 100% | 1 | holds its shape |
| 2200 | 100% | 1 | holds its shape |


# Letter cut from silver, Ag36

Root-mean-square spreads of the atoms along three axes (Å): as cut 4.2 × 3.6 × 1.2, relaxed 2.7 × 2.4 × 1.9

Energy released: 14.9 eV, error not measured


# Octopus cut from germanium, Ge18H26, heated, 1.5 ps at each temperature

temperature (K)  bonds left from before heating  pieces  outcome
300              100%                            1       holds its shape
700              100%                            1       holds its shape
1100             100%                            1       holds its shape
1600             100%                            1       holds its shape
2200             96%                             1       holds its shape